Computed effects of one substituent (isolated molecules, 298.15 K, ±0.03 eV):

Bond dissociation enthalpy

substituent	molecule	product	bond dissociation enthalpy (eV)
carbamoyl	NC(=O)c1ccc([N+](=O)[O-])[nH]1	NC(=O)c1[c]cc([N+](=O)[O-])[nH]1 + [H]	5.173
dihydroxyboryl	O=[N+]([O-])c1ccc(B(O)O)[nH]1	O=[N+]([O-])c1c[c]c(B(O)O)[nH]1 + [H]	5.145
fluoromethyl	O=[N+]([O-])c1ccc(CF)[nH]1	O=[N+]([O-])c1c[c]c(CF)[nH]1 + [H]	5.210
cyclopropyl	O=[N+]([O-])c1ccc(C2CC2)[nH]1	O=[N+]([O-])c1c[c]c(C2CC2)[nH]1 + [H]	5.193
phenyl	O=[N+]([O-])c1ccc(-c2ccccc2)[nH]1	O=[N+]([O-])c1c[c]c(-c2ccccc2)[nH]1 + [H]	5.191

Hydration of the carbonyl group with O

substituent	molecule	product	reaction enthalpy (eV)
benzyl	C=CCC(=O)Cc1ccccc1	C=CCC(O)(O)Cc1ccccc1	-0.366
propargyl	C#CCC(=O)CC=C	C#CCC(O)(O)CC=C	-0.382
methoxymethyl	C=CCC(=O)COC	C=CCC(O)(O)COC	-0.383
H	C=CCC=O	C=CCC(O)O	-0.394
ethynyl	C#CC(=O)CC=C	C#CC(O)(O)CC=C	-0.245

Proton affinity

substituent	molecule	product	proton affinity (eV)
tert-butyl	CC(=O)OC(CC1CCC1)C(C)(C)C	CC(=O)[OH+]C(CC1CCC1)C(C)(C)C	8.172
cyclopropyl	CC(=O)OC(CC1CCC1)C1CC1	CC(=O)[OH+]C(CC1CCC1)C1CC1	8.269
H	CC(=O)OCCC1CCC1	CC(=O)[OH+]CCC1CCC1	7.959
4-chlorophenyl	CC(=O)OC(CC1CCC1)c1ccc(Cl)cc1	CC(=O)[OH+]C(CC1CCC1)c1ccc(Cl)cc1	8.109
dihydroxyboryl	CC(=O)OC(CC1CCC1)B(O)O	CC(=O)[OH+]C(CC1CCC1)B(O)O	8.297